## Interaction energies, calculated (gas phase, molecules kept rigid in the shapes that they have in contact, zero with the same shapes far apart, ±0.1 kcal/mol)

### O/N=C/CCF and CCl, H···Cl

{"distance_angstrom": 1.96, "interaction_energy_kcal_per_mol": -1.3}
{"distance_angstrom": 2.16, "interaction_energy_kcal_per_mol": -4.3}
{"distance_angstrom": 2.36, "interaction_energy_kcal_per_mol": -4.9}
{"distance_angstrom": 2.56, "interaction_energy_kcal_per_mol": -4.6}
{"distance_angstrom": 2.76, "interaction_energy_kcal_per_mol": -3.9}
{"distance_angstrom": 3.06, "interaction_energy_kcal_per_mol": -2.9}
{"distance_angstrom": 3.36, "interaction_energy_kcal_per_mol": -2.1}
{"distance_angstrom": 3.86, "interaction_energy_kcal_per_mol": -1.2}
{"distance_angstrom": 4.36, "interaction_energy_kcal_per_mol": -0.7}
{"distance_angstrom": 5.36, "interaction_energy_kcal_per_mol": -0.3}
{"distance_angstrom": 6.36, "interaction_energy_kcal_per_mol": -0.2}
{"distance_angstrom": 8.36, "interaction_energy_kcal_per_mol": -0.1}

### OC/C=C/[SiH3] and CC=O, H···O

{"distance_angstrom": 1.56, "interaction_energy_kcal_per_mol": -3.1}
{"distance_angstrom": 1.76, "interaction_energy_kcal_per_mol": -6.7}
{"distance_angstrom": 1.96, "interaction_energy_kcal_per_mol": -7.5}
{"distance_angstrom": 2.16, "interaction_energy_kcal_per_mol": -7.1}
{"distance_angstrom": 2.36, "interaction_energy_kcal_per_mol": -6.2}
{"distance_angstrom": 2.66, "interaction_energy_kcal_per_mol": -4.9}
{"distance_angstrom": 2.96, "interaction_energy_kcal_per_mol": -3.7}
{"distance_angstrom": 3.46, "interaction_energy_kcal_per_mol": -2.4}
{"distance_angstrom": 3.96, "interaction_energy_kcal_per_mol": -1.6}
{"distance_angstrom": 4.96, "interaction_energy_kcal_per_mol": -0.8}
{"distance_angstrom": 5.96, "interaction_energy_kcal_per_mol": -0.4}
{"distance_angstrom": 7.96, "interaction_energy_kcal_per_mol": -0.2}

### OC=O and Clc1ccccc1, H···C

{"distance_angstrom": 2.09, "interaction_energy_kcal_per_mol": -2.5}
{"distance_angstrom": 2.29, "interaction_energy_kcal_per_mol": -4.1}
{"distance_angstrom": 2.49, "interaction_energy_kcal_per_mol": -4.5}
{"distance_angstrom": 2.69, "interaction_energy_kcal_per_mol": -4.2}
{"distance_angstrom": 2.89, "interaction_energy_kcal_per_mol": -3.8}
{"distance_angstrom": 3.19, "interaction_energy_kcal_per_mol": -3.0}
{"distance_angstrom": 3.49, "interaction_energy_kcal_per_mol": -2.3}
{"distance_angstrom": 3.99, "interaction_energy_kcal_per_mol": -1.4}
{"distance_angstrom": 4.49, "interaction_energy_kcal_per_mol": -0.9}
{"distance_angstrom": 5.49, "interaction_energy_kcal_per_mol": -0.3}
{"distance_angstrom": 6.49, "interaction_energy_kcal_per_mol": -0.1}
{"distance_angstrom": 8.49, "interaction_energy_kcal_per_mol": 0.0}

### BrBr and CC(C)(C)C, Br···C

{"distance_angstrom": 3.04, "interaction_energy_kcal_per_mol": -0.8}
{"distance_angstrom": 3.24, "interaction_energy_kcal_per_mol": -1.9}
{"distance_angstrom": 3.44, "interaction_energy_kcal_per_mol": -2.1}
{"distance_angstrom": 3.64, "interaction_energy_kcal_per_mol": -2.0}
{"distance_angstrom": 3.84, "interaction_energy_kcal_per_mol": -1.7}
{"distance_angstrom": 4.14, "interaction_energy_kcal_per_mol": -1.3}
{"distance_angstrom": 4.44, "interaction_energy_kcal_per_mol": -0.9}
{"distance_angstrom": 4.94, "interaction_energy_kcal_per_mol": -0.6}
{"distance_angstrom": 5.44, "interaction_energy_kcal_per_mol": -0.3}
{"distance_angstrom": 6.44, "interaction_energy_kcal_per_mol": -0.1}
{"distance_angstrom": 7.44, "interaction_energy_kcal_per_mol": 0.0}
{"distance_angstrom": 9.44, "interaction_energy_kcal_per_mol": 0.0}

### C/N=C(/C)S and CSC, C···S

{"distance_angstrom": 3.30, "interaction_energy_kcal_per_mol": -2.4}
{"distance_angstrom": 3.50, "interaction_energy_kcal_per_mol": -4.3}
{"distance_angstrom": 3.70, "interaction_energy_kcal_per_mol": -4.7}
{"distance_angstrom": 3.90, "interaction_energy_kcal_per_mol": -4.5}
{"distance_angstrom": 4.10, "interaction_energy_kcal_per_mol": -3.9}
{"distance_angstrom": 4.40, "interaction_energy_kcal_per_mol": -3.0}
{"distance_angstrom": 4.70, "interaction_energy_kcal_per_mol": -2.3}
{"distance_angstrom": 5.20, "interaction_energy_kcal_per_mol": -1.4}
{"distance_angstrom": 5.70, "interaction_energy_kcal_per_mol": -0.8}
{"distance_angstrom": 6.70, "interaction_energy_kcal_per_mol": -0.4}
{"distance_angstrom": 7.70, "interaction_energy_kcal_per_mol": -0.2}
{"distance_angstrom": 9.70, "interaction_energy_kcal_per_mol": -0.1}

### CP(C)[C@@H]1CO1 and Fc1ccccc1, P···C

{"distance_angstrom": 3.25, "interaction_energy_kcal_per_mol": -2.2}
{"distance_angstrom": 3.45, "interaction_energy_kcal_per_mol": -4.0}
{"distance_angstrom": 3.65, "interaction_energy_kcal_per_mol": -4.4}
{"distance_angstrom": 3.85, "interaction_energy_kcal_per_mol": -4.2}
{"distance_angstrom": 4.05, "interaction_energy_kcal_per_mol": -3.7}
{"distance_angstrom": 4.35, "interaction_energy_kcal_per_mol": -2.9}
{"distance_angstrom": 4.65, "interaction_energy_kcal_per_mol": -2.2}
{"distance_angstrom": 5.15, "interaction_energy_kcal_per_mol": -1.3}
{"distance_angstrom": 5.65, "interaction_energy_kcal_per_mol": -0.8}
{"distance_angstrom": 6.65, "interaction_energy_kcal_per_mol": -0.3}
{"distance_angstrom": 7.65, "interaction_energy_kcal_per_mol": -0.2}
{"distance_angstrom": 9.65, "interaction_energy_kcal_per_mol": -0.1}